**Bonds broken and formed, computed (isolated molecules, 298.15 K, bond dissociation enthalpies in kcal/mol, machine-learned potential, ±0.4 kcal/mol)**

CN=CBr + methane (C) → ethane (CC) + N=CBr
Broken: C-N in CN=CBr 78.2, C-H in methane (C) 104.7
Formed: C-C in ethane (CC) 90.0, N-H in N=CBr 93.5
ΔH = 182.9 - 183.5 = -0.6 kcal/mol